# Acidities of O=[N+]([O-])C1COC(S)C1, computed (isolated molecules, 298.15 K, from a machine-learned potential, ±2 kJ/mol)

ion formed: atom; deprotonation enthalpy (kJ/mol)
- O=[N+]([O-])C1COC([S-])C1: S; 1413.4
- O=[N+]([O-])[C-]1COC(S)C1: C; 1450.8